Electron affinities of radicals (computed, isolated molecules, 298.15 K, ±0.6 kcal/mol)

{"radical": "[NH]Cc1cccc(C(=O)OC[N+](=O)[O-])c1", "anion": "[NH-]Cc1cccc(C(=O)OC[N+](=O)[O-])c1", "electron_affinity_kcal_per_mol": 32.0}
{"radical": "[NH]Cc1cccc(C(=O)OCc2ccccc2)c1", "anion": "[NH-]Cc1cccc(C(=O)OCc2ccccc2)c1", "electron_affinity_kcal_per_mol": 28.3}
{"radical": "[NH]c1cccc(C(=O)OCCc2ccccc2)c1", "anion": "[NH-]c1cccc(C(=O)OCCc2ccccc2)c1", "electron_affinity_kcal_per_mol": 44.6}
{"radical": "[NH]c1cccc(C(=O)OCCl)c1", "anion": "[NH-]c1cccc(C(=O)OCCl)c1", "electron_affinity_kcal_per_mol": 47.8}